**Bonds broken and formed, calculated (isolated molecules, 298.15 K, bond dissociation enthalpies in kJ/mol, ±2 kJ/mol)**

NC(=O)C(O)C(=O)OCBr + CCl → CC(N)=O + O=C(OCBr)C(O)Cl
Broken: C-C in NC(=O)C(O)C(=O)OCBr 301.2, C-Cl in CCl 349.7
Formed: C-C in CC(N)=O 366.9, C-Cl in O=C(OCBr)C(O)Cl 285.3
ΔH = 650.9 - 652.2 = -1.3 kJ/mol